# Bonds broken and formed, computed (gas phase, 298.15 K, bond dissociation enthalpies in kJ/mol, ±2 kJ/mol)

CC(C)c1coc(C(C)(C)C)n1 + hydrogen chloride, Cl -> CC(Cl)c1coc(C(C)(C)C)n1 + methane, C: ΔH 13 kJ/mol
  broken: C-C in CC(C)c1coc(C(C)(C)C)n1 325, Cl-H in hydrogen chloride, Cl 431
  formed: C-Cl in CC(Cl)c1coc(C(C)(C)C)n1 305, C-H in methane, C 438

C[N+](C)([O-])CCc1cccs1 + methane, C -> 2-ethylthiophene, CCc1cccs1 + C[N+](C)(C)[O-]: ΔH 18 kJ/mol
  broken: C-C in C[N+](C)([O-])CCc1cccs1 318, C-H in methane, C 438
  formed: C-C in 2-ethylthiophene, CCc1cccs1 314, C-H in C[N+](C)(C)[O-] 424

COc1cc(C#N)no1 + hydrogen, [H][H] -> methane, C + N#Cc1cc(O)on1: ΔH -95 kJ/mol
  broken: C-O in COc1cc(C#N)no1 246, H-H in hydrogen, [H][H] 435
  formed: C-H in methane, C 438, O-H in N#Cc1cc(O)on1 338